## Calculated reaction energies (isolated molecules, 298.15 K, ±0.6 kcal/mol)

reaction                                                                              ΔH (kcal/mol)
CC(=O)OCC(=O)O + CCB(O)O -> CC(=O)OC(CB(O)O)C(=O)O + C                                -10.1
O=C(CCl)OC(CB(O)O)C(=O)O + Cl -> CC(=O)OC(CB(O)O)C(=O)O + ClCl                        22.1
COC(=O)C(CCCO)OC(C)=O + O -> CC(=O)OC(CCCO)C(=O)O + CO                                4.9
CC + O=COC(CCCO)C(=O)O -> CC(=O)OC(CCCO)C(=O)O + C                                    -10.9
CC(=O)OC(Cc1ccc(Cl)cc1Cl)C(=O)O + Cl -> CC(=O)OC(Cc1ccc(Cl)cc1)C(=O)O + ClCl          29.2
CC(=O)OC(Cc1ccc(Cl)c(Cl)c1)C(=O)O + Cl -> CC(=O)OC(Cc1ccc(Cl)cc1)C(=O)O + ClCl        27.3
CC(=O)OC(Cc1occc1[N+](=O)[O-])C(=O)O + O -> CC(=O)OC(Cc1ccco1)C(=O)O + O[N+](=O)[O-]  27.8
CC(=O)OC(C(=O)O)C(Cl)c1ccco1 + Cl -> CC(=O)OC(Cc1ccco1)C(=O)O + ClCl                  25.2
CCB(O)O + O=C=O -> CC(B(O)O)C(=O)O                                                    2.5
COC(=O)C(C)B(O)O + O -> CC(B(O)O)C(=O)O + CO                                          5.1
CC#N + CCC(=O)O -> CC(C#N)C(=O)O + C                                                  2.7
CC(C(N)=O)C(=O)O -> CC(C#N)C(=O)O + O                                                 21.4
CCC(=O)O + O=C=O -> CC(C(=O)O)C(=O)O                                                  10.2
CC(C)C(=O)O + O=CO -> CC(C(=O)O)C(=O)O + C                                            -5.6
CC + CC(C)C(C)C(=O)O -> CC(C(=O)O)C(C)(C)C + C                                        -4.0
CC(C)(C)C(CCl)C(=O)O + Cl -> CC(C(=O)O)C(C)(C)C + ClCl                                27.9
CC(C)C(F)(F)F + O=CO -> CC(C(=O)O)C(F)(F)F + C                                        -3.6
O=C(O)C(CCl)C(F)(F)F + Cl -> CC(C(=O)O)C(F)(F)F + ClCl                                25.6
CC(C(=O)O)C1CC(Cl)C1 + Cl -> CC(C(=O)O)C1CCC1 + ClCl                                  32.2
CCC(C)C(C)C(=O)O -> CC(C(=O)O)C1CCC1 + [H][H]                                         33.6
CNC(=O)C(C)C1CO1 + O -> CC(C(=O)O)C1CO1 + CN                                          8.9
CC(C(=O)O)C(O)CO -> CC(C(=O)O)C1CO1 + O                                               24.0
CS(=O)C(CCl)C(=O)O + Cl -> CC(C(=O)O)S(C)=O + ClCl                                    23.9
CC(=O)O + CCS(C)=O -> CC(C(=O)O)S(C)=O + C                                            -3.8